Conformers, calculated (gas phase, atoms numbered as in the SMILES, hydrogens last, machine-learned potential, ±0.4 kJ/mol)

C1C[C@@H]2C[C@@H]3CC[C@H]3S[C@@H]2CO1:

{"conformer": "1", "shape": "C4 on C3 axial; S9 on C10 equatorial; C2 on C3 equatorial; C6 on C5 equatorial; C7 on C8 equatorial; C11 on C10 axial", "relative_energy_kj_per_mol": 0.00}
{"conformer": "2", "shape": "differs in other angles", "relative_energy_kj_per_mol": 15.31}
{"conformer": "3", "shape": "differs in other angles", "relative_energy_kj_per_mol": 28.81}

C1C[C@@H]2C[C@H]3CC[C@@H]3S[C@@H]2CO1:

{"conformer": "1", "shape": "C4 on C3 equatorial; S9 on C10 axial; C2 on C3 axial; C6 on C5 equatorial; C7 on C8 equatorial; C11 on C10 equatorial", "relative_energy_kj_per_mol": 0.00}
{"conformer": "2", "shape": "differs in other angles", "relative_energy_kj_per_mol": 10.77}
{"conformer": "3", "shape": "differs in other angles", "relative_energy_kj_per_mol": 19.45}
{"conformer": "4", "shape": "differs in other angles", "relative_energy_kj_per_mol": 20.58}
{"conformer": "5", "shape": "differs in other angles", "relative_energy_kj_per_mol": 31.86}

C1C[C@@H]2C[C@H]3CC[C@H]3S[C@@H]2CO1:

{"conformer": "1", "shape": "C4 on C3 axial; S9 on C10 equatorial; C2 on C3 equatorial; C6 on C5 axial; C7 on C8 axial; C11 on C10 axial", "relative_energy_kj_per_mol": 0.00}
{"conformer": "2", "shape": "C4 on C3 equatorial; S9 on C10 axial; C2 on C3 axial; C6 on C5 axial; C7 on C8 axial; C11 on C10 equatorial", "relative_energy_kj_per_mol": 0.46}
{"conformer": "3", "shape": "differs in other angles", "relative_energy_kj_per_mol": 17.18}
{"conformer": "4", "shape": "differs in other angles", "relative_energy_kj_per_mol": 20.41}
{"conformer": "5", "shape": "differs in other angles", "relative_energy_kj_per_mol": 21.61}

C1C[C@@H]2C[C@@H]3CC[C@@H]3S[C@H]2CS1:

{"conformer": "1", "shape": "C4 on C3 equatorial; S9 on C10 equatorial; C2 on C3 equatorial; C6 on C5 axial; C7 on C8 axial; C11 on C10 equatorial", "relative_energy_kj_per_mol": 0.00}
{"conformer": "2", "shape": "differs in other angles", "relative_energy_kj_per_mol": 9.41}
{"conformer": "3", "shape": "differs in other angles", "relative_energy_kj_per_mol": 27.97}

C1C[C@@H]2C[C@@H]3CC[C@H]3S[C@H]2CS1:

{"conformer": "1", "shape": "C4 on C3 equatorial; S9 on C10 equatorial; C2 on C3 equatorial; C6 on C5 equatorial; C7 on C8 equatorial; C11 on C10 equatorial", "relative_energy_kj_per_mol": 0.00}
{"conformer": "2", "shape": "differs in other angles", "relative_energy_kj_per_mol": 27.61}

C1C[C@@H]2C[C@H]3CC[C@@H]3S[C@@H]2CS1:

{"conformer": "1", "shape": "differs in other angles", "relative_energy_kj_per_mol": 0.00}
{"conformer": "2", "shape": "differs in other angles", "relative_energy_kj_per_mol": 11.21}
{"conformer": "3", "shape": "differs in other angles", "relative_energy_kj_per_mol": 17.33}
{"conformer": "4", "shape": "differs in other angles", "relative_energy_kj_per_mol": 23.09}